Calculated tautomers (isolated molecules, 298.15 K, ±2 kJ/mol)

| tautomer A | tautomer B | ΔH (A to B) (kJ/mol) | ΔG (A to B) (kJ/mol) |
| --- | --- | --- | --- |
| C#CC(COC(C)=O)OC(C)=O | C#CC(COC(C)=O)OC(=C)O | 116 | 120 |
| C#CC(COC(C)=O)OC(C)=O | C#CC(COC(=C)O)OC(=C)O | 230 | 232 |
| C#CC(COC(C)=O)OC(C)=O | C#CC(COC(=C)O)OC(C)=O | 113 | 117 |
| C#CC(Cc1ccccc1)OC(C)=O | C#CC(Cc1ccccc1)OC(=C)O | 109 | 112 |
| C#CC(Cc1cccs1)OC(C)=O | C#CC(Cc1cccs1)OC(=C)O | 109 | 111 |
| C#CCC(CCCl)OC(C)=O | C#CCC(CCCl)OC(=C)O | 113 | 113 |
| C#CCC(CN(C)C)OC(C)=O | C#CCC(CN(C)C)OC(=C)O | 94 | 100 |
| C#CCC([SiH3])OC(C)=O | C#CCC([SiH3])OC(=C)O | 115 | 115 |
| C#CCCC(CC)OC(C)=O | C#CCCC(CC)OC(=C)O | 114 | 115 |
| C=C(C)C(C)OC(C)=O | C=C(O)OC(C)C(=C)C | 106 | 109 |
| C=C(C)C(CC(C)C)OC(C)=O | C=C(O)OC(CC(C)C)C(=C)C | 110 | 112 |
| C=C(C)C(C[N+](=O)[O-])OC(C)=O | C=C(C)C(C=[N+]([O-])O)OC(C)=O | 54 | 54 |
| C=C(C)C(C[N+](=O)[O-])OC(C)=O | C=C(O)OC(C[N+](=O)[O-])C(=C)C | 113 | 118 |
| C=C(C)C(C[N+](=O)[O-])OC(C)=O | C=C(O)OC(C=[N+]([O-])O)C(=C)C | 157 | 161 |
| C=C(C)CC(C)OC(C)=O | C=C(C)CC(C)OC(=C)O | 113 | 115 |
| C=C(C)CC(NC(C)=O)OC(C)=O | C=C(C)CC(N=C(C)O)OC(=C)O | 162 | 169 |
| C=C(C)CC(NC(C)=O)OC(C)=O | C=C(C)CC(NC(=C)O)OC(=C)O | 214 | 222 |
| C=C(C)CC(NC(C)=O)OC(C)=O | C=C(C)CC(N=C(C)O)OC(C)=O | 42 | 46 |
| C=C(C)CC(NC(C)=O)OC(C)=O | C=C(C)CC(NC(C)=O)OC(=C)O | 88 | 95 |